Enthalpies of isomers, computed (isolated molecules, 298.15 K):

**C6H13NO3S (±0.009 eV)**

isomer	enthalpy above the lowest of these (eV)
CC(C)N[C@H](C(=O)O)[S@@](C)=O	0.000
CC(C)N[C@H](C(=O)O)[S@](C)=O	0.099

**C18H32N2O3 (±0.014 eV)**

isomer	enthalpy above the lowest of these (eV)
CCN([C@H]1CCC[C@H]2OCNC[C@@H]21)[C@@H]1CC[C@H]2CO[C@H]2CCO1	0.000
CCN([C@H]1CCC[C@H]2OCNC[C@H]21)[C@@H]1CC[C@H]2CO[C@@H]2CCO1	0.211
CCN([C@H]1CCC[C@@H]2OCNC[C@H]12)[C@@H]1CC[C@@H]2CO[C@@H]2CCO1	0.236
CCN([C@H]1CCC[C@@H]2OCNC[C@H]12)[C@@H]1CC[C@H]2CO[C@H]2CCO1	0.336

**C9H10O4 (±0.01 eV)**

isomer	enthalpy above the lowest of these (eV)
COC(=O)[C@@H]1C=C[C@H](C(=O)O)C=C1	0.000
COC(=O)[C@@H]1C=C[C@@H](C(=O)O)C=C1	0.066

**C6H10BClO2 (±0.02 eV)**

isomer	enthalpy above the lowest of these (eV)
OB(O)[C@H]1C=CCC[C@@H]1Cl	0.000
OB(O)[C@H]1CCC=C[C@@H]1Cl	0.023
OB(O)C1=CCC[C@H]1CCl	0.059
OB(O)[C@]12CCC[C@@]1(Cl)C2	0.449

**C5H9NO2 (±0.008 eV)**

isomer	enthalpy above the lowest of these (eV)
CO/C=C/[C@H](N)C=O	0.000
CO/C=C\[C@H](N)C=O	0.053

**C8H7N3O4 (±0.011 eV)**

isomer	enthalpy above the lowest of these (eV)
O=C(C[N+](=O)[O-])O/N=C/c1ccncc1	0.000
O=C(C[N+](=O)[O-])O/N=C\c1ccncc1	0.124